**Calculated enthalpies of isomers (isolated molecules, 298.15 K)**

**C12H18N2O2 (±1.1 kJ/mol)**

{"isomer": "C=Cc1nnc([C@@H](O)[C@@H]2CCCC[C@H]2C)o1", "relative_enthalpy_kj_per_mol": 0}
{"isomer": "C=Cc1nnc([C@@H](O)[C@H]2CCCC[C@H]2C)o1", "relative_enthalpy_kj_per_mol": 5}
{"isomer": "C=Cc1nnc([C@@H](O)[C@@H]2CCCC[C@@H]2C)o1", "relative_enthalpy_kj_per_mol": 6}
{"isomer": "C=Cc1nnc([C@@H](O)[C@H]2CCCC[C@@H]2C)o1", "relative_enthalpy_kj_per_mol": 9}

**C13H12ClN (±3 kJ/mol)**

{"isomer": "N#Cc1ccc([C@@H]2C=CCC[C@H]2Cl)cc1", "relative_enthalpy_kj_per_mol": 0}
{"isomer": "N#CC[C@@H]1CCC=C1c1ccc(Cl)cc1", "relative_enthalpy_kj_per_mol": 10}
{"isomer": "N#C[C@@H]1CCC=C[C@H]1c1ccc(Cl)cc1", "relative_enthalpy_kj_per_mol": 11}
{"isomer": "N#Cc1ccc([C@@H]2CCC=C2CCl)cc1", "relative_enthalpy_kj_per_mol": 14}
{"isomer": "N#C[C@@H]1C=CCC[C@H]1c1ccc(Cl)cc1", "relative_enthalpy_kj_per_mol": 17}
{"isomer": "N#Cc1ccc(/C(=C\\CCl)C2CC2)cc1", "relative_enthalpy_kj_per_mol": 112}
{"isomer": "N#CC/C=C/[C@@H]1C[C@@H]1c1ccc(Cl)cc1", "relative_enthalpy_kj_per_mol": 119}
{"isomer": "N#CC/C=C(/c1ccc(Cl)cc1)C1CC1", "relative_enthalpy_kj_per_mol": 120}

**C4H7F3N2 (±0.8 kJ/mol)**

{"isomer": "NC/C=N/CC(F)(F)F", "relative_enthalpy_kj_per_mol": 0}
{"isomer": "NC/C=N\\CC(F)(F)F", "relative_enthalpy_kj_per_mol": 21}

**C12H26N2O3Si (±1.2 kJ/mol)**

{"isomer": "CC(=O)N[C@@H](O)C[C@@]1([Si](C)(C)C)CCC[C@H]1NO", "relative_enthalpy_kj_per_mol": 0}
{"isomer": "CC(=O)N[C@@H](O)C[C@]1([Si](C)(C)C)CCC[C@@H]1NO", "relative_enthalpy_kj_per_mol": 8}
{"isomer": "CC(=O)N[C@@H](O)C[C@]1([Si](C)(C)C)CCC[C@H]1NO", "relative_enthalpy_kj_per_mol": 16}